# Calculated conformers of CC(=O)CCC=C=CCF (gas phase, atoms numbered as in the SMILES, hydrogens last, from a machine-learned potential, ±0.1 kcal/mol)

{"conformer": "1", "shape": "C1-C2-C4-C5 -164°; C2-C4-C5-C6 69°; C4-C5-C6-C7 1°; C7-C8-C9-F10 121°", "energy_above_the_lowest_kcal_per_mol": 0.00}
{"conformer": "2", "shape": "C1-C2-C4-C5 175°; C2-C4-C5-C6 178°; C4-C5-C6-C7 0°; C7-C8-C9-F10 114°", "energy_above_the_lowest_kcal_per_mol": 1.62}
{"conformer": "3", "shape": "C1-C2-C4-C5 45°; C2-C4-C5-C6 62°; C4-C5-C6-C7 10°; C7-C8-C9-F10 -126°", "energy_above_the_lowest_kcal_per_mol": 1.88}
{"conformer": "4", "shape": "C1-C2-C4-C5 42°; C2-C4-C5-C6 62°; C4-C5-C6-C7 3°; C7-C8-C9-F10 -9°", "energy_above_the_lowest_kcal_per_mol": 2.07}
{"conformer": "5", "shape": "C1-C2-C4-C5 53°; C2-C4-C5-C6 60°; C4-C5-C6-C7 -115°; C7-C8-C9-F10 117°", "energy_above_the_lowest_kcal_per_mol": 3.00}